## Torsional profiles, calculated (isolated molecules, the rest relaxed at each angle, atoms numbered as in the SMILES, hydrogens last, ±0.1 kcal/mol)

### O=C1C=CC=C[C@@H]1c1ccc(C(F)(F)F)cc1

{"c10_c11_c12_f13_angle_degrees": -165, "relative_energy_kcal_per_mol": 0.0}
{"c10_c11_c12_f13_angle_degrees": -150, "relative_energy_kcal_per_mol": 0.0}
{"c10_c11_c12_f13_angle_degrees": -135, "relative_energy_kcal_per_mol": 0.0}
{"c10_c11_c12_f13_angle_degrees": -120, "relative_energy_kcal_per_mol": 0.1}
{"c10_c11_c12_f13_angle_degrees": -105, "relative_energy_kcal_per_mol": 0.0}
{"c10_c11_c12_f13_angle_degrees": -90, "relative_energy_kcal_per_mol": 0.1}
{"c10_c11_c12_f13_angle_degrees": -75, "relative_energy_kcal_per_mol": 0.1}
{"c10_c11_c12_f13_angle_degrees": -60, "relative_energy_kcal_per_mol": 0.1}
{"c10_c11_c12_f13_angle_degrees": -45, "relative_energy_kcal_per_mol": 0.0}
{"c10_c11_c12_f13_angle_degrees": -30, "relative_energy_kcal_per_mol": 0.0}
{"c10_c11_c12_f13_angle_degrees": -15, "relative_energy_kcal_per_mol": 0.0}
{"c10_c11_c12_f13_angle_degrees": 0, "relative_energy_kcal_per_mol": 0.0}
{"c10_c11_c12_f13_angle_degrees": 15, "relative_energy_kcal_per_mol": 0.0}
{"c10_c11_c12_f13_angle_degrees": 30, "relative_energy_kcal_per_mol": 0.0}
{"c10_c11_c12_f13_angle_degrees": 45, "relative_energy_kcal_per_mol": 0.1}
{"c10_c11_c12_f13_angle_degrees": 60, "relative_energy_kcal_per_mol": 0.0}
{"c10_c11_c12_f13_angle_degrees": 75, "relative_energy_kcal_per_mol": 0.1}
{"c10_c11_c12_f13_angle_degrees": 90, "relative_energy_kcal_per_mol": 0.0}
{"c10_c11_c12_f13_angle_degrees": 105, "relative_energy_kcal_per_mol": 0.0}
{"c10_c11_c12_f13_angle_degrees": 120, "relative_energy_kcal_per_mol": 0.0}
{"c10_c11_c12_f13_angle_degrees": 135, "relative_energy_kcal_per_mol": 0.0}
{"c10_c11_c12_f13_angle_degrees": 150, "relative_energy_kcal_per_mol": 0.1}
{"c10_c11_c12_f13_angle_degrees": 165, "relative_energy_kcal_per_mol": 0.1}
{"c10_c11_c12_f13_angle_degrees": 180, "relative_energy_kcal_per_mol": 0.0}

### CCC/C=C/[SiH3]

{"c2_c3_c4_c5_angle_degrees": -165, "relative_energy_kcal_per_mol": 1.5}
{"c2_c3_c4_c5_angle_degrees": -150, "relative_energy_kcal_per_mol": 0.8}
{"c2_c3_c4_c5_angle_degrees": -135, "relative_energy_kcal_per_mol": 0.3}
{"c2_c3_c4_c5_angle_degrees": -120, "relative_energy_kcal_per_mol": 0.0}
{"c2_c3_c4_c5_angle_degrees": -105, "relative_energy_kcal_per_mol": 0.2}
{"c2_c3_c4_c5_angle_degrees": -90, "relative_energy_kcal_per_mol": 0.7}
{"c2_c3_c4_c5_angle_degrees": -75, "relative_energy_kcal_per_mol": 1.3}
{"c2_c3_c4_c5_angle_degrees": -60, "relative_energy_kcal_per_mol": 1.8}
{"c2_c3_c4_c5_angle_degrees": -45, "relative_energy_kcal_per_mol": 1.8}
{"c2_c3_c4_c5_angle_degrees": -30, "relative_energy_kcal_per_mol": 1.2}
{"c2_c3_c4_c5_angle_degrees": -15, "relative_energy_kcal_per_mol": 0.4}
{"c2_c3_c4_c5_angle_degrees": 0, "relative_energy_kcal_per_mol": 0.1}
{"c2_c3_c4_c5_angle_degrees": 15, "relative_energy_kcal_per_mol": 0.4}
{"c2_c3_c4_c5_angle_degrees": 30, "relative_energy_kcal_per_mol": 1.2}
{"c2_c3_c4_c5_angle_degrees": 45, "relative_energy_kcal_per_mol": 1.8}
{"c2_c3_c4_c5_angle_degrees": 60, "relative_energy_kcal_per_mol": 1.8}
{"c2_c3_c4_c5_angle_degrees": 75, "relative_energy_kcal_per_mol": 1.3}
{"c2_c3_c4_c5_angle_degrees": 90, "relative_energy_kcal_per_mol": 0.7}
{"c2_c3_c4_c5_angle_degrees": 105, "relative_energy_kcal_per_mol": 0.2}
{"c2_c3_c4_c5_angle_degrees": 120, "relative_energy_kcal_per_mol": 0.0}
{"c2_c3_c4_c5_angle_degrees": 135, "relative_energy_kcal_per_mol": 0.3}
{"c2_c3_c4_c5_angle_degrees": 150, "relative_energy_kcal_per_mol": 0.8}
{"c2_c3_c4_c5_angle_degrees": 165, "relative_energy_kcal_per_mol": 1.5}
{"c2_c3_c4_c5_angle_degrees": 180, "relative_energy_kcal_per_mol": 1.8}

### C1C[C@@H]([C@@H]2CO2)N=N1

{"c2_c3_c4_c5_angle_degrees": -165, "relative_energy_kcal_per_mol": 5.9}
{"c2_c3_c4_c5_angle_degrees": -150, "relative_energy_kcal_per_mol": 6.0}
{"c2_c3_c4_c5_angle_degrees": -135, "relative_energy_kcal_per_mol": 4.5}
{"c2_c3_c4_c5_angle_degrees": -120, "relative_energy_kcal_per_mol": 2.7}
{"c2_c3_c4_c5_angle_degrees": -105, "relative_energy_kcal_per_mol": 1.5}
{"c2_c3_c4_c5_angle_degrees": -90, "relative_energy_kcal_per_mol": 1.1}
{"c2_c3_c4_c5_angle_degrees": -75, "relative_energy_kcal_per_mol": 1.4}
{"c2_c3_c4_c5_angle_degrees": -60, "relative_energy_kcal_per_mol": 2.1}
{"c2_c3_c4_c5_angle_degrees": -45, "relative_energy_kcal_per_mol": 2.7}
{"c2_c3_c4_c5_angle_degrees": -30, "relative_energy_kcal_per_mol": 2.7}
{"c2_c3_c4_c5_angle_degrees": -15, "relative_energy_kcal_per_mol": 2.4}
{"c2_c3_c4_c5_angle_degrees": 0, "relative_energy_kcal_per_mol": 1.9}
{"c2_c3_c4_c5_angle_degrees": 15, "relative_energy_kcal_per_mol": 1.4}
{"c2_c3_c4_c5_angle_degrees": 30, "relative_energy_kcal_per_mol": 1.0}
{"c2_c3_c4_c5_angle_degrees": 45, "relative_energy_kcal_per_mol": 1.0}
{"c2_c3_c4_c5_angle_degrees": 60, "relative_energy_kcal_per_mol": 1.5}
{"c2_c3_c4_c5_angle_degrees": 75, "relative_energy_kcal_per_mol": 2.1}
{"c2_c3_c4_c5_angle_degrees": 90, "relative_energy_kcal_per_mol": 1.9}
{"c2_c3_c4_c5_angle_degrees": 105, "relative_energy_kcal_per_mol": 1.0}
{"c2_c3_c4_c5_angle_degrees": 120, "relative_energy_kcal_per_mol": 0.2}
{"c2_c3_c4_c5_angle_degrees": 135, "relative_energy_kcal_per_mol": 0.0}
{"c2_c3_c4_c5_angle_degrees": 150, "relative_energy_kcal_per_mol": 0.7}
{"c2_c3_c4_c5_angle_degrees": 165, "relative_energy_kcal_per_mol": 2.2}
{"c2_c3_c4_c5_angle_degrees": 180, "relative_energy_kcal_per_mol": 4.2}